Enthalpies of isomers (computed, gas phase, 298.15 K)

C6H6F3NO2 (±0.5 kcal/mol)

| isomer | ΔH relative to the lowest isomer listed (kcal/mol) |
| --- | --- |
| CC(=O)/C=C/C=N/OC(F)(F)F | 7.1 |
| O=C(C[C@@H]1CO1)/N=C/C(F)(F)F | 2.7 |
| C#CCOC(=O)[C@@H](N)C(F)(F)F | 0.0 |

C9H19NO3 (±0.2 kcal/mol)

| isomer | ΔH relative to the lowest isomer listed (kcal/mol) |
| --- | --- |
| CO[C@@]1(C)C[C@@](OC)(N(C)C)CO1 | 0.2 |
| CO[C@@]1(C)C[C@](OC)(N(C)C)CO1 | 0.0 |

C9H14O2S (±0.2 kcal/mol)

| isomer | ΔH relative to the lowest isomer listed (kcal/mol) |
| --- | --- |
| C=C(/C=C\S(C)(=O)=O)C1CCC1 | 6.3 |
| C=C(/C=C/S(C)(=O)=O)C1CCC1 | 0.0 |

C5H11N3O (±0.4 kcal/mol)

| isomer | ΔH relative to the lowest isomer listed (kcal/mol) |
| --- | --- |
| O/N=C/[C@@H]1CCNCN1 | 25.9 |
| NC(=O)N(N)C1CCC1 | 0.0 |

C7H11N (±0.18 kcal/mol)

| isomer | ΔH relative to the lowest isomer listed (kcal/mol) |
| --- | --- |
| C[C@@H]1CC[C@@H]1CC#N | 1.4 |
| C[C@@H]1CC[C@H]1CC#N | 0.0 |

C10H15NO (±0.5 kcal/mol)

| isomer | ΔH relative to the lowest isomer listed (kcal/mol) |
| --- | --- |
| CC(=O)/C=C/C=C/C=C/N(C)C | 19.4 |
| CC/C=C/C=C/C=C/NC(C)=O | 0.0 |

C11H16O4 (±0.2 kcal/mol)

| isomer | ΔH relative to the lowest isomer listed (kcal/mol) |
| --- | --- |
| COCC[C@@H](O)[C@@H](O)Oc1ccccc1 | 0.1 |
| COCC[C@@H](O)[C@H](O)Oc1ccccc1 | 0.0 |

C7H14O2S (±0.2 kcal/mol)

| isomer | ΔH relative to the lowest isomer listed (kcal/mol) |
| --- | --- |
| CCC/C=C\CS(C)(=O)=O | 0.9 |
| CCC/C=C/CS(C)(=O)=O | 0.0 |